# Bond dissociation enthalpies (computed, isolated molecules, 298.15 K, from a machine-learned potential, ±0.02 eV)

## CC(C)c1cocc1F

{"bond": "C-F", "radicals_formed": "CC(C)c1[c]coc1 + [F]", "bond_dissociation_enthalpy_ev": 5.506}
{"bond": "C-H", "radicals_formed": "CC(C)c1co[c]c1F + [H]", "bond_dissociation_enthalpy_ev": 5.264}
{"bond": "C-H", "radicals_formed": "CC(C)c1[c]occ1F + [H]", "bond_dissociation_enthalpy_ev": 5.193}
{"bond": "C-C", "radicals_formed": "C[CH]C + Fc1[c]coc1", "bond_dissociation_enthalpy_ev": 4.768}
{"bond": "C-H", "radicals_formed": "[CH2]C(C)c1cocc1F + [H]", "bond_dissociation_enthalpy_ev": 4.455}
{"bond": "C-H", "radicals_formed": "C[C](C)c1cocc1F + [H]", "bond_dissociation_enthalpy_ev": 4.219}
{"bond": "C-C", "radicals_formed": "[CH3] + C[CH]c1cocc1F", "bond_dissociation_enthalpy_ev": 3.430}

## CC(C)c1cocc1O

{"bond": "C-H", "radicals_formed": "CC(C)c1co[c]c1O + [H]", "bond_dissociation_enthalpy_ev": 5.215}
{"bond": "C-H", "radicals_formed": "CC(C)c1[c]occ1O + [H]", "bond_dissociation_enthalpy_ev": 5.183}
{"bond": "C-O", "radicals_formed": "CC(C)c1[c]coc1 + [OH]", "bond_dissociation_enthalpy_ev": 4.891}
{"bond": "C-C", "radicals_formed": "C[CH]C + Oc1[c]coc1", "bond_dissociation_enthalpy_ev": 4.722}
{"bond": "C-H", "radicals_formed": "[CH2]C(C)c1cocc1O + [H]", "bond_dissociation_enthalpy_ev": 4.412}
{"bond": "C-H", "radicals_formed": "C[C](C)c1cocc1O + [H]", "bond_dissociation_enthalpy_ev": 3.816}
{"bond": "O-H", "radicals_formed": "CC(C)c1cocc1[O] + [H]", "bond_dissociation_enthalpy_ev": 3.436}
{"bond": "C-C", "radicals_formed": "[CH3] + C[CH]c1cocc1O", "bond_dissociation_enthalpy_ev": 3.366}

## CCc1ccoc1

{"bond": "C-H", "radicals_formed": "CCc1[c]occ1 + [H]", "bond_dissociation_enthalpy_ev": 5.198}
{"bond": "C-H", "radicals_formed": "CCc1[c]coc1 + [H]", "bond_dissociation_enthalpy_ev": 5.183}
{"bond": "C-H", "radicals_formed": "CCc1c[c]oc1 + [H]", "bond_dissociation_enthalpy_ev": 5.178}
{"bond": "C-C", "radicals_formed": "[CH2]C + [c]1ccoc1", "bond_dissociation_enthalpy_ev": 4.731}
{"bond": "C-H", "radicals_formed": "[CH2]Cc1ccoc1 + [H]", "bond_dissociation_enthalpy_ev": 4.405}
{"bond": "C-H", "radicals_formed": "C[CH]c1ccoc1 + [H]", "bond_dissociation_enthalpy_ev": 3.844}
{"bond": "C-C", "radicals_formed": "[CH3] + [CH2]c1ccoc1", "bond_dissociation_enthalpy_ev": 3.399}

## CCc1cocc1C#N

{"bond": "C-C", "radicals_formed": "CCc1[c]coc1 + [C]#N", "bond_dissociation_enthalpy_ev": 6.130}
{"bond": "C-H", "radicals_formed": "CCc1[c]occ1C#N + [H]", "bond_dissociation_enthalpy_ev": 5.240}
{"bond": "C-H", "radicals_formed": "CCc1co[c]c1C#N + [H]", "bond_dissociation_enthalpy_ev": 5.236}
{"bond": "C-C", "radicals_formed": "[CH2]C + N#Cc1[c]coc1", "bond_dissociation_enthalpy_ev": 4.874}
{"bond": "C-H", "radicals_formed": "[CH2]Cc1cocc1C#N + [H]", "bond_dissociation_enthalpy_ev": 4.446}
{"bond": "C-H", "radicals_formed": "C[CH]c1cocc1C#N + [H]", "bond_dissociation_enthalpy_ev": 3.846}
{"bond": "C-C", "radicals_formed": "[CH3] + [CH2]c1cocc1C#N", "bond_dissociation_enthalpy_ev": 3.440}

## CCc1cocc1C=O

{"bond": "C-H", "radicals_formed": "CCc1[c]occ1C=O + [H]", "bond_dissociation_enthalpy_ev": 5.221}
{"bond": "C-H", "radicals_formed": "CCc1co[c]c1C=O + [H]", "bond_dissociation_enthalpy_ev": 5.172}
{"bond": "C-C", "radicals_formed": "[CH2]C + O=Cc1[c]coc1", "bond_dissociation_enthalpy_ev": 4.853}
{"bond": "C-C", "radicals_formed": "CCc1[c]coc1 + [CH]=O", "bond_dissociation_enthalpy_ev": 4.622}
{"bond": "C-H", "radicals_formed": "[CH2]Cc1cocc1C=O + [H]", "bond_dissociation_enthalpy_ev": 4.425}
{"bond": "C-H", "radicals_formed": "CCc1cocc1[C]=O + [H]", "bond_dissociation_enthalpy_ev": 3.910}
{"bond": "C-H", "radicals_formed": "C[CH]c1cocc1C=O + [H]", "bond_dissociation_enthalpy_ev": 3.838}
{"bond": "C-C", "radicals_formed": "[CH3] + [CH2]c1cocc1C=O", "bond_dissociation_enthalpy_ev": 3.428}

## CCc1cocc1CN

{"bond": "C-H", "radicals_formed": "CCc1[c]occ1CN + [H]", "bond_dissociation_enthalpy_ev": 5.181}
{"bond": "C-H", "radicals_formed": "CCc1co[c]c1CN + [H]", "bond_dissociation_enthalpy_ev": 5.172}
{"bond": "C-C", "radicals_formed": "[CH2]C + NCc1[c]coc1", "bond_dissociation_enthalpy_ev": 4.741}
{"bond": "C-C", "radicals_formed": "CCc1[c]coc1 + [CH2]N", "bond_dissociation_enthalpy_ev": 4.433}
{"bond": "C-H", "radicals_formed": "[CH2]Cc1cocc1CN + [H]", "bond_dissociation_enthalpy_ev": 4.386}
{"bond": "N-H", "radicals_formed": "CCc1cocc1C[NH] + [H]", "bond_dissociation_enthalpy_ev": 4.363}
{"bond": "C-H", "radicals_formed": "C[CH]c1cocc1CN + [H]", "bond_dissociation_enthalpy_ev": 3.822}
{"bond": "C-H", "radicals_formed": "CCc1cocc1[CH]N + [H]", "bond_dissociation_enthalpy_ev": 3.575}
{"bond": "C-C", "radicals_formed": "[CH3] + [CH2]c1cocc1CN", "bond_dissociation_enthalpy_ev": 3.389}
{"bond": "C-N", "radicals_formed": "[CH2]c1cocc1CC + [NH2]", "bond_dissociation_enthalpy_ev": 3.201}

## CCc1cocc1N

{"bond": "C-H", "radicals_formed": "CCc1[c]occ1N + [H]", "bond_dissociation_enthalpy_ev": 5.166}
{"bond": "C-H", "radicals_formed": "CCc1co[c]c1N + [H]", "bond_dissociation_enthalpy_ev": 5.150}
{"bond": "C-C", "radicals_formed": "[CH2]C + Nc1[c]coc1", "bond_dissociation_enthalpy_ev": 4.760}
{"bond": "C-N", "radicals_formed": "CCc1[c]coc1 + [NH2]", "bond_dissociation_enthalpy_ev": 4.634}
{"bond": "C-H", "radicals_formed": "[CH2]Cc1cocc1N + [H]", "bond_dissociation_enthalpy_ev": 4.376}
{"bond": "C-H", "radicals_formed": "C[CH]c1cocc1N + [H]", "bond_dissociation_enthalpy_ev": 3.809}
{"bond": "N-H", "radicals_formed": "CCc1cocc1[NH] + [H]", "bond_dissociation_enthalpy_ev": 3.737}
{"bond": "C-C", "radicals_formed": "[CH3] + [CH2]c1cocc1N", "bond_dissociation_enthalpy_ev": 3.381}

## CN(C)c1cocc1F

{"bond": "C-F", "radicals_formed": "CN(C)c1[c]coc1 + [F]", "bond_dissociation_enthalpy_ev": 5.464}
{"bond": "C-H", "radicals_formed": "CN(C)c1co[c]c1F + [H]", "bond_dissociation_enthalpy_ev": 5.253}
{"bond": "C-H", "radicals_formed": "CN(C)c1[c]occ1F + [H]", "bond_dissociation_enthalpy_ev": 5.110}
{"bond": "C-N", "radicals_formed": "C[N]C + Fc1[c]coc1", "bond_dissociation_enthalpy_ev": 4.383}
{"bond": "C-H", "radicals_formed": "[CH2]N(C)c1cocc1F + [H]", "bond_dissociation_enthalpy_ev": 4.023}
{"bond": "C-N", "radicals_formed": "[CH3] + C[N]c1cocc1F", "bond_dissociation_enthalpy_ev": 3.028}